Calculated positions (bohr), a relaxed molecule. Atoms in the order of the SMILES, hydrogens last

CC(=O)CC[C@@](N)(O)B(O)O

Double bond: C2=O3

atom  x (bohr)  y (bohr)  z (bohr)
C1    2.131     -2.661    4.900
C2    2.048     -2.683    2.061
O3    3.938     -2.960    0.795
C4    -0.546    -2.393    0.883
C5    -0.465    -1.435    -1.825
C6    -0.155    1.437     -2.043
N7    1.900     2.240     -0.451
O8    0.216     2.040     -4.690
B9    -2.713    2.902     -1.348
O10   -4.015    4.143     -3.170
O11   -3.601    2.861     1.062
H12   0.650     -3.862    5.678
H13   1.753     -0.735    5.531
H14   3.975     -3.262    5.567
H15   -1.402    -4.275    0.949
H16   -1.702    -1.177    2.076
H17   1.139     -2.327    -2.781
H18   -2.165    -1.992    -2.846
H19   2.240     4.108     -0.644
H20   3.509     1.272     -0.832
H21   1.554     0.994     -5.331
H22   -3.125    3.986     -4.750
H23   -5.161    3.777     1.205